Electron affinities of radicals (calculated, gas phase, 298.15 K, from a machine-learned potential, ±0.7 kcal/mol):

{"radical": "[CH2]C(=O)Oc1cccc(S(=O)(=O)NC[N+](=O)[O-])c1", "anion": "[CH2-]C(=O)Oc1cccc(S(=O)(=O)NC[N+](=O)[O-])c1", "electron_affinity_kcal_per_mol": 64.6}
{"radical": "CC(=O)Oc1cccc(S(=O)(=O)[N]C[N+](=O)[O-])c1", "anion": "CC(=O)Oc1cccc(S(=O)(=O)[N-]C[N+](=O)[O-])c1", "electron_affinity_kcal_per_mol": 93.9}